# Isomers (computed, gas phase, 298.15 K)

## C13H16S (±0.01 eV)

isomer: enthalpy above the lowest of these (eV)
C=CC[C@@H]1C=CCC[C@H]1c1cccs1: 0.000
C=CC[C@@H]1C=CCC[C@@H]1c1cccs1: 0.076

## C10H20N4O (±0.011 eV)

CC[C@@H]1CN[C@H]2[C@@H](NC)N[C@@H](C(N)=O)[C@@H]12: 0.000
CC[C@@H]1CN[C@@H]2[C@@H](NC)N[C@@H](C(N)=O)[C@H]12: 0.046
CC[C@@H]1CN[C@@H]2[C@@H](NC)N[C@@H](C(N)=O)[C@@H]12: 0.443
CC[C@@H]1CN[C@H]2[C@@H](NC)N[C@@H](C(N)=O)[C@H]12: 0.460

## C3H6O2 (±0.011 eV)

C=C(O)CO: 0.000
CO[C@@H]1CO1: 0.999

## C10H9ClO2 (±0.01 eV)

O=C/C=C/OCc1ccc(Cl)cc1: 0.000
O=C/C=C\OCc1ccc(Cl)cc1: 0.132

## C13H14O3 (±0.011 eV)

C=C(CO/C=C\Oc1ccccc1)[C@@H]1CO1: 0.000
C=C(CO/C=C/Oc1ccccc1)[C@@H]1CO1: 0.001

## C6H12N2O4S (±0.02 eV)

CC(=O)NCC(=O)NCS(C)(=O)=O: 0.000
CC(=O)NCNC(=O)CS(C)(=O)=O: 0.020
CC(=O)CNC(=O)NCS(C)(=O)=O: 0.295
CC(=O)OCNC(=O)[C@@H](N)[S@](C)=O: 0.619
COC(=O)[C@@H]1NCC[C@@H]1S(N)(=O)=O: 0.823
COC(=O)[C@@H](N)C(=O)NC[S@@](C)=O: 0.878

## C8H17NO2Si (±0.01 eV)

CC(=O)NCO/C=C/[Si](C)(C)C: 0.000
CC(=O)NCO/C=C\[Si](C)(C)C: 0.018

## C8H17NO2S (±0.01 eV)

CN[C@@H]1CCCC[C@H]1S(C)(=O)=O: 0.000
CN[C@@H]1CCCC[C@@H]1S(C)(=O)=O: 0.007